## Bond dissociation enthalpy by substituent (calculated, gas phase, 298.15 K, from a machine-learned potential, ±2 kJ/mol)

| substituent | molecule | product | bond dissociation enthalpy (kJ/mol) |
| --- | --- | --- | --- |
| chloro | FCc1cccc(Cl)c1 | FCc1[c]ccc(Cl)c1 + [H] | 474 |
| fluoro | FCc1cccc(F)c1 | FCc1[c]ccc(F)c1 + [H] | 475 |
| 2-furyl | FCc1cccc(-c2ccco2)c1 | FCc1[c]ccc(-c2ccco2)c1 + [H] | 473 |
| methoxy | COc1cccc(CF)c1 | COc1cc[c]c(CF)c1 + [H] | 475 |
| 2-thienyl | FCc1cccc(-c2cccs2)c1 | FCc1[c]ccc(-c2cccs2)c1 + [H] | 473 |